## Electron affinities of radicals, calculated (isolated molecules, 298.15 K, machine-learned potential, ±3 kJ/mol)

radical: anion; electron affinity (kJ/mol)
CS[C](C(=O)NC(C)=O)C(C)c1ccc(C(C)=O)nn1: CS[C-](C(=O)NC(C)=O)C(C)c1ccc(C(C)=O)nn1; 252
CSC(C(=O)[N]C(C)=O)C(C)c1ccc(C(C)=O)nn1: CSC(C(=O)[N-]C(C)=O)C(C)c1ccc(C(C)=O)nn1; 373
[CH2]C(=O)NC(=O)C(SC)C(C)c1ccc(C(C)=O)nn1: [CH2-]C(=O)NC(=O)C(SC)C(C)c1ccc(C(C)=O)nn1; 224
[CH2]C(=O)c1ccc(C(C)C(SC)C(=O)NC(C)=O)nn1: [CH2-]C(=O)c1ccc(C(C)C(SC)C(=O)NC(C)=O)nn1; 230
CS[C](C(=O)c1ccccn1)c1ccns1: CS[C-](C(=O)c1ccccn1)c1ccns1; 261
CSC(C)C1CC[N]C1: CSC(C)C1CC[N-]C1; 76
CSC(F)(F)[N]c1nnc(Sc2nnon2)c(N)n1: CSC(F)(F)[N-]c1nnc(Sc2nnon2)c(N)n1; 371
CSC(F)(F)Nc1nnc(Sc2nnon2)c([NH])n1: CSC(F)(F)Nc1nnc(Sc2nnon2)c([NH-])n1; 367
CSC([N]C(C)=O)Sc1nnco1: CSC([N-]C(C)=O)Sc1nnco1; 336
[CH2]C(=O)NC(SC)Sc1nnco1: [CH2-]C(=O)NC(SC)Sc1nnco1; 200
CSC([N]c1nn[nH]n1)c1cccc([Si](C)(C)C)c1N(C)C: CSC([N-]c1nn[nH]n1)c1cccc([Si](C)(C)C)c1N(C)C; 257
CSC(NC1=N[N]N=N1)c1cccc([Si](C)(C)C)c1N(C)C: CSC(Nc1nn[n-]n1)c1cccc([Si](C)(C)C)c1N(C)C; 330